## Effects of one substituent, calculated (isolated molecules, 298.15 K, ±2 kJ/mol)

### Bond dissociation enthalpy

| substituent | molecule | product | bond dissociation enthalpy (kJ/mol) |
| --- | --- | --- | --- |
| nitro | N#CCCc1cccc([N+](=O)[O-])c1 | N#CCCc1[c]ccc([N+](=O)[O-])c1 + [H] | 476 |
| acetoxy | CC(=O)Oc1cccc(CCC#N)c1 | CC(=O)Oc1cc[c]c(CCC#N)c1 + [H] | 474 |
| ethynyl | C#Cc1cccc(CCC#N)c1 | C#Cc1cc[c]c(CCC#N)c1 + [H] | 473 |
| phenyl | N#CCCc1cccc(-c2ccccc2)c1 | N#CCCc1[c]ccc(-c2ccccc2)c1 + [H] | 472 |
| carboxy | N#CCCc1cccc(C(=O)O)c1 | N#CCCc1[c]ccc(C(=O)O)c1 + [H] | 473 |
| allyl | C=CCc1cccc(CCC#N)c1 | C=CCc1cc[c]c(CCC#N)c1 + [H] | 472 |
| vinyl | C=Cc1cccc(CCC#N)c1 | C=Cc1cc[c]c(CCC#N)c1 + [H] | 472 |
| chloro | N#CCCc1cccc(Cl)c1 | N#CCCc1[c]ccc(Cl)c1 + [H] | 475 |
| H | N#CCCc1ccccc1 | N#CCCc1[c]cccc1 + [H] | 471 |
| acetyl | CC(=O)c1cccc(CCC#N)c1 | CC(=O)c1cc[c]c(CCC#N)c1 + [H] | 471 |
| formyl | N#CCCc1cccc(C=O)c1 | N#CCCc1[c]ccc(C=O)c1 + [H] | 473 |

### Proton affinity

| substituent | molecule | product | proton affinity (kJ/mol) |
| --- | --- | --- | --- |
| carbamoyl | CCc1cc(C(N)=O)[nH]n1 | CCc1cc(C(N)=O)[nH][nH+]1 | 911 |
| aminomethyl | CCc1cc(CN)[nH]n1 | CCc1cc(CN)[nH][nH+]1 | 955 |
| methylsulfonyl | CCc1cc(S(C)(=O)=O)[nH]n1 | CCc1cc(S(C)(=O)=O)[nH][nH+]1 | 883 |
| ethynyl | C#Cc1cc(CC)n[nH]1 | C#Cc1cc(CC)[nH+][nH]1 | 911 |
| nitro | CCc1cc([N+](=O)[O-])[nH]n1 | CCc1cc([N+](=O)[O-])[nH][nH+]1 | 854 |
| acetyl | CCc1cc(C(C)=O)[nH]n1 | CCc1cc(C(C)=O)[nH][nH+]1 | 903 |
| trifluoromethyl | CCc1cc(C(F)(F)F)[nH]n1 | CCc1cc(C(F)(F)F)[nH][nH+]1 | 881 |
| phenyl | CCc1cc(-c2ccccc2)[nH]n1 | CCc1cc(-c2ccccc2)[nH][nH+]1 | 941 |
| amino | CCc1cc(N)[nH]n1 | CCc1cc(N)[nH][nH+]1 | 956 |
| methylthio | CCc1cc(SC)[nH]n1 | CCc1cc(SC)[nH][nH+]1 | 932 |
| hydroxymethyl | CCc1cc(CO)[nH]n1 | CCc1cc(CO)[nH][nH+]1 | 946 |
| methoxycarbonyl | CCc1cc(C(=O)OC)[nH]n1 | CCc1cc(C(=O)OC)[nH][nH+]1 | 910 |
| dimethylamino | CCc1cc(N(C)C)[nH]n1 | CCc1cc(N(C)C)[nH][nH+]1 | 976 |
| H | CCc1cc[nH]n1 | CCc1cc[nH][nH+]1 | 918 |
| chloro | CCc1cc(Cl)[nH]n1 | CCc1cc(Cl)[nH][nH+]1 | 901 |
| benzyl | CCc1cc(Cc2ccccc2)[nH]n1 | CCc1cc(Cc2ccccc2)[nH][nH+]1 | 954 |
| carboxy | CCc1cc(C(=O)O)[nH]n1 | CCc1cc(C(=O)O)[nH][nH+]1 | 895 |
| acetoxy | CCc1cc(OC(C)=O)[nH]n1 | CCc1cc(OC(C)=O)[nH][nH+]1 | 939 |
| vinyl | C=Cc1cc(CC)n[nH]1 | C=Cc1cc(CC)[nH+][nH]1 | 933 |
| formyl | CCc1cc(C=O)[nH]n1 | CCc1cc(C=O)[nH][nH+]1 | 888 |
| bromo | CCc1cc(Br)[nH]n1 | CCc1cc(Br)[nH][nH+]1 | 903 |
| methoxy | CCc1cc(OC)[nH]n1 | CCc1cc(OC)[nH][nH+]1 | 943 |
| methyl | CCc1cc(C)[nH]n1 | CCc1cc(C)[nH][nH+]1 | 937 |
| isopropyl | CCc1cc(C(C)C)[nH]n1 | CCc1cc(C(C)C)[nH][nH+]1 | 947 |
| acetamido | CCc1cc(NC(C)=O)[nH]n1 | CCc1cc(NC(C)=O)[nH][nH+]1 | 956 |
| cyano | CCc1cc(C#N)[nH]n1 | CCc1cc(C#N)[nH][nH+]1 | 860 |
| cyclopropyl | CCc1cc(C2CC2)[nH]n1 | CCc1cc(C2CC2)[nH][nH+]1 | 947 |
| fluoro | CCc1cc(F)[nH]n1 | CCc1cc(F)[nH][nH+]1 | 900 |
| tert-butyl | CCc1cc(C(C)(C)C)[nH]n1 | CCc1cc(C(C)(C)C)[nH][nH+]1 | 949 |
| mercapto | CCc1cc(S)[nH]n1 | CCc1cc(S)[nH][nH+]1 | 914 |
| hydroxy | CCc1cc(O)[nH]n1 | CCc1cc(O)[nH][nH+]1 | 932 |

| substituent | molecule | product | proton affinity (kJ/mol) |
| --- | --- | --- | --- |
| methyl | CN1CCN(C(C)(C)C)CC1 | CN1CC[NH+](C(C)(C)C)CC1 | 991 |
| ethynyl | C#CN1CCN(C(C)(C)C)CC1 | C#CN1CC[NH+](C(C)(C)C)CC1 | 970 |
| vinyl | C=CN1CCN(C(C)(C)C)CC1 | C=CN1CC[NH+](C(C)(C)C)CC1 | 979 |
| mercapto | CC(C)(C)N1CCN(S)CC1 | CC(C)(C)[NH+]1CCN(S)CC1 | 973 |
| acetoxy | CC(=O)ON1CCN(C(C)(C)C)CC1 | CC(=O)ON1CC[NH+](C(C)(C)C)CC1 | 975 |
| nitro | CC(C)(C)N1CCN([N+](=O)[O-])CC1 | CC(C)(C)[NH+]1CCN([N+](=O)[O-])CC1 | 941 |
| acetyl | CC(=O)N1CCN(C(C)(C)C)CC1 | CC(=O)N1CC[NH+](C(C)(C)C)CC1 | 967 |
| chloro | CC(C)(C)N1CCN(Cl)CC1 | CC(C)(C)[NH+]1CCN(Cl)CC1 | 963 |
| acetamido | CC(=O)NN1CCN(C(C)(C)C)CC1 | CC(=O)NN1CC[NH+](C(C)(C)C)CC1 | 1009 |
| trifluoromethyl | CC(C)(C)N1CCN(C(F)(F)F)CC1 | CC(C)(C)[NH+]1CCN(C(F)(F)F)CC1 | 957 |
| aminomethyl | CC(C)(C)N1CCN(CN)CC1 | CC(C)(C)[NH+]1CCN(CN)CC1 | 1002 |
| methoxycarbonyl | COC(=O)N1CCN(C(C)(C)C)CC1 | COC(=O)N1CC[NH+](C(C)(C)C)CC1 | 973 |
| dimethylamino | CN(C)N1CCN(C(C)(C)C)CC1 | CN(C)N1CC[NH+](C(C)(C)C)CC1 | 992 |
| H | CC(C)(C)N1CCNCC1 | CC(C)(C)[NH+]1CCNCC1 | 992 |
| formyl | CC(C)(C)N1CCN(C=O)CC1 | CC(C)(C)[NH+]1CCN(C=O)CC1 | 955 |
| phenyl | CC(C)(C)N1CCN(c2ccccc2)CC1 | CC(C)(C)[NH+]1CCN(c2ccccc2)CC1 | 986 |
| carbamoyl | CC(C)(C)N1CCN(C(N)=O)CC1 | CC(C)(C)[NH+]1CCN(C(N)=O)CC1 | 981 |
| benzyl | CC(C)(C)N1CCN(Cc2ccccc2)CC1 | CC(C)(C)[NH+]1CCN(Cc2ccccc2)CC1 | 995 |
| bromo | CC(C)(C)N1CCN(Br)CC1 | CC(C)(C)[NH+]1CCN(Br)CC1 | 966 |
| methoxy | CON1CCN(C(C)(C)C)CC1 | CON1CC[NH+](C(C)(C)C)CC1 | 985 |
| cyano | CC(C)(C)N1CCN(C#N)CC1 | CC(C)(C)[NH+]1CCN(C#N)CC1 | 941 |
| methylthio | CSN1CCN(C(C)(C)C)CC1 | CSN1CC[NH+](C(C)(C)C)CC1 | 980 |
| methylsulfonyl | CC(C)(C)N1CCN(S(C)(=O)=O)CC1 | CC(C)(C)[NH+]1CCN(S(C)(=O)=O)CC1 | 968 |
| ethyl | CCN1CCN(C(C)(C)C)CC1 | CCN1CC[NH+](C(C)(C)C)CC1 | 994 |
| hydroxy | CC(C)(C)N1CCN(O)CC1 | CC(C)(C)[NH+]1CCN(O)CC1 | 981 |
| fluoro | CC(C)(C)N1CCN(F)CC1 | CC(C)(C)[NH+]1CCN(F)CC1 | 959 |
| hydroxymethyl | CC(C)(C)N1CCN(CO)CC1 | CC(C)(C)[NH+]1CCN(CO)CC1 | 997 |
| carboxy | CC(C)(C)N1CCN(C(=O)O)CC1 | CC(C)(C)[NH+]1CCN(C(=O)O)CC1 | 965 |
| amino | CC(C)(C)N1CCN(N)CC1 | CC(C)(C)[NH+]1CCN(N)CC1 | 984 |
| isopropyl | CC(C)N1CCN(C(C)(C)C)CC1 | CC(C)N1CC[NH+](C(C)(C)C)CC1 | 998 |
| cyclopropyl | CC(C)(C)N1CCN(C2CC2)CC1 | CC(C)(C)[NH+]1CCN(C2CC2)CC1 | 994 |